**Bond strengths (computed, isolated molecules, 298.15 K, some bonds left out, machine-learned potential, ±0.5 kcal/mol)**

CC#CC1CC(=O)N1

bond  radicals formed           bond dissociation enthalpy (kcal/mol)
C-C   [CH3] + [C]#CC1CC(=O)N1   126.4
C-C   [C]#CC + O=C1C[CH]N1      121.9
C-H   [CH2]C#CC1CC(=O)N1 + [H]  91.2
C-H   CC#C[C]1CC(=O)N1 + [H]    86.7
C-H   CC#CC1[CH]C(=O)N1 + [H]   101.6
N-H   CC#CC1CC(=O)[N]1 + [H]    109.7

CC#CC1NC(=O)C1C

bond  radicals formed            bond dissociation enthalpy (kcal/mol)
C-C   [CH3] + [C]#CC1NC(=O)C1C   126.3
C-C   [C]#CC + CC1[CH]NC1=O      122.3
C-C   CC#CC1[CH]C(=O)N1 + [CH3]  92.0
C-H   [CH2]C#CC1NC(=O)C1C + [H]  91.0
C-H   CC#C[C]1NC(=O)C1C + [H]    86.7
N-H   CC#CC1[N]C(=O)C1C + [H]    109.4
C-H   CC#CC1NC(=O)[C]1C + [H]    97.0
C-H   [CH2]C1C(=O)NC1C#CC + [H]  101.3

CC#CC1NC(=O)C1Oc1ccccc1

bond  radicals formed                    bond dissociation enthalpy (kcal/mol)
C-C   [CH3] + [C]#CC1NC(=O)C1Oc1ccccc1   126.8
C-C   [C]#CC + O=C1N[CH]C1Oc1ccccc1      123.0
C-O   CC#CC1[CH]C(=O)N1 + [O]c1ccccc1    67.0
C-O   CC#CC1NC(=O)C1[O] + [c]1ccccc1     96.6
C-H   [CH2]C#CC1NC(=O)C1Oc1ccccc1 + [H]  91.2
C-H   CC#C[C]1NC(=O)C1Oc1ccccc1 + [H]    88.0
C-H   CC#CC1NC(=O)[C]1Oc1ccccc1 + [H]    94.5
C-H   CC#CC1NC(=O)C1Oc1[c]cccc1 + [H]    113.6
C-H   CC#CC1NC(=O)C1Oc1c[c]ccc1 + [H]    112.8
C-H   CC#CC1NC(=O)C1Oc1cc[c]cc1 + [H]    113.7

CC(=O)C1C(=O)NC1c1ccc(N)cc1

bond  radicals formed                        bond dissociation enthalpy (kcal/mol)
C-C   [CH3] + Nc1ccc(C2NC(=O)C2[C]=O)cc1     87.6
C-C   C[C]=O + Nc1ccc(C2[CH]C(=O)N2)cc1      85.6
C-C   CC(=O)C1[CH]NC1=O + Nc1cc[c]cc1        105.5
C-N   CC(=O)C1C(=O)NC1c1cc[c]cc1 + [NH2]     104.7
C-H   [CH2]C(=O)C1C(=O)NC1c1ccc(N)cc1 + [H]  96.7
C-H   CC(=O)[C]1C(=O)NC1c1ccc(N)cc1 + [H]    95.4
N-H   CC(=O)C1C(=O)[N]C1c1ccc(N)cc1 + [H]    108.3
C-H   CC(=O)C1[C](c2ccc(N)cc2)NC1=O + [H]    88.0
C-H   CC(=O)C1C(=O)NC1c1[c]cc(N)cc1 + [H]    112.9
C-H   CC(=O)C1C(=O)NC1c1c[c]c(N)cc1 + [H]    113.2
N-H   CC(=O)C1C(=O)NC1c1ccc([NH])cc1 + [H]   91.1

CC(=O)C1CC(=O)N1

bond  radicals formed             bond dissociation enthalpy (kcal/mol)
C-C   [CH3] + O=[C]C1CC(=O)N1     85.8
C-C   C[C]=O + O=C1C[CH]N1        81.3
C-H   [CH2]C(=O)C1CC(=O)N1 + [H]  96.3
C-H   CC(=O)[C]1CC(=O)N1 + [H]    84.7
C-H   CC(=O)C1[CH]C(=O)N1 + [H]   100.6
N-H   CC(=O)C1CC(=O)[N]1 + [H]    107.5

CC(=O)C1CNC1=O

bond  radicals formed           bond dissociation enthalpy (kcal/mol)
C-C   [CH3] + O=[C]C1CNC1=O     87.9
C-C   C[C]=O + O=C1[CH]CN1      85.2
C-H   [CH2]C(=O)C1CNC1=O + [H]  96.7
C-H   CC(=O)[C]1CNC1=O + [H]    95.4
C-H   CC(=O)C1[CH]NC1=O + [H]   99.4
N-H   CC(=O)C1C[N]C1=O + [H]    108.4